Calculated positions (Å), a relaxed molecule. Atoms in no particular order

{"atoms": ["H", "F", "H", "C", "C", "C", "C", "C", "C", "H", "C", "H", "H", "H", "H", "H", "C", "H", "N", "C", "H", "C", "H", "H", "C", "C"],
 "positions": [[0.219, 0.528, -4.744], [0.268, -1.061, 6.191], [-0.043, -0.449, 3.723], [-0.043, 0.231, -1.358], [1.417, -1.927, 4.35], [1.196, -1.88, 5.664], [0.395, 0.02, -2.669], [-1.613, 1.866, -2.23], [-1.161, 1.646, -3.536], [-1.579, 1.958, -5.499], [0.719, -1.133, 3.366], [-1.441, 1.365, -0.173], [1.183, -0.7, -2.85], [1.347, -1.22, -0.572], [-2.6, 2.749, -4.45], [1.741, -1.896, 1.696], [-0.147, 0.711, -3.741], [-2.397, 2.591, -2.054], [-1.671, 2.395, -4.596], [0.575, -0.517, -0.271], [-0.463, 0.264, 1.398], [0.976, -1.209, 2.044], [1.708, -2.463, 6.412], [2.182, -2.616, 4.017], [0.297, -0.423, 1.045], [-1.065, 1.171, -1.167]]}

Bonds of each atom but hydrogen, with their lengths:
F2: C6 1.345
C4: C7 1.398, C20 1.457, C26 1.402
C5: C6 1.333, C11 1.444, H24 1.082
C6: F2 1.345, C5 1.333, H23 1.078
C7: C4 1.398, H13 1.083, C17 1.386
C8: C9 1.399, H18 1.082, C26 1.383
C9: C8 1.399, C17 1.394, N19 1.395
C11: H3 1.084, C5 1.444, C22 1.349
C17: H1 1.083, C7 1.386, C9 1.394
N19: C9 1.395, H10 1.007, H15 1.005
C20: C4 1.457, H14 1.087, C25 1.348
C22: C11 1.349, H16 1.085, C25 1.441
C25: C20 1.348, H21 1.084, C22 1.441
C26: C4 1.402, C8 1.383, H12 1.080

Double bonds: C5=C6, C11=C22, C20=C25
Aromatic bonds: C4:C7, C4:C26, C7:C17, C8:C9, C8:C26, C9:C17

C20=C25 E: C4 and C22 on opposite sides
C22=C11 E: C25 and C5 on opposite sides
C5=C6 Z: C11 and F2 on the same side

SMILES: Nc1ccc(/C=C/C=C/C=C\F)cc1

Atoms in the order of the SMILES: N19, C9, C8, C26, C4, C20, C25, C22, C11, C5, C6, F2, C7, C17